Heats of reaction, calculated (gas phase, 298.15 K, ±0.6 kcal/mol):

reaction: type; heat of reaction (kcal/mol)
- COc1ccc(C)cc1Cl + Cl → COc1ccc(C)cc1 + ClCl: reverse of the chlorination of the aromatic ring; 27.9